**Computed binding of pairs of molecules (isolated molecules, best geometry found, against the relaxed molecules far apart, from a machine-learned potential, ±0.4 kJ/mol)**

| pair | interaction energy (kJ/mol) | closest contact |
| --- | --- | --- |
| C[C@@H](O)C(O)O with acetaldehyde, CC=O | -12 | H···O 2.11 Å |
| C=CCO[SiH3] with hydrogen sulfide, S | -14 | H···H 2.69 Å |
| NCC1=CCC1 with fluorobenzene, Fc1ccccc1 | -14 | H···F 2.54 Å |
| hydrogen sulfide, S with phenol, Oc1ccccc1 | -17 | S···H 2.49 Å |
| OC[C@@H]([SiH3])Br with tetrahydrofuran, C1CCOC1 | -29 | H···O 1.82 Å |
| CC(=S)CCO with benzonitrile, N#Cc1ccccc1 | -37 | H···N 1.98 Å |
| methylamine, CN with bromine, BrBr | -42 | N···Br 2.45 Å |
| fluoride, [F-] with acetamide, CC(N)=O | -164 | F···H 1.29 Å |